Relaxed molecules, calculated positions (Å). Atoms in no particular order

Positions:
H1 -0.027 -0.254 1.305
O2 -2.235 0.905 0.562
C3 -2.559 3.149 -0.783
C4 3.323 -2.256 0.704
H5 4.220 -1.696 0.463
H6 -3.574 2.777 -0.673
H7 -0.882 -0.136 -2.082
H8 3.201 -3.087 0.013
C9 -0.640 0.036 -1.036
H10 -2.208 3.518 0.177
H11 3.391 -2.670 1.708
C12 2.130 -1.355 0.608
C13 -0.209 -1.249 0.905
O14 2.155 -0.199 0.270
O15 1.005 -2.009 0.954
H16 0.361 0.466 -0.975
H17 -2.515 3.930 -1.533
H18 -0.896 -1.808 1.529
C19 -1.625 1.035 -0.466
O20 -1.698 2.109 -1.261
O21 -0.718 -1.208 -0.386

SMILES: COC(=O)COCOC(C)=O


Positions:
C1 -0.660 -0.459 -0.999
H2 -1.404 2.091 1.907
H3 -0.332 1.324 -2.167
C4 0.095 -1.351 -1.980
H5 3.512 0.951 2.976
H6 -1.109 -0.326 2.440
C7 3.132 1.887 2.571
H8 0.884 1.034 -0.931
C9 -0.772 1.462 1.276
C10 -0.924 1.919 -0.182
H11 -0.890 -1.934 0.567
H12 -1.724 -0.500 -1.256
H13 -0.025 -0.950 -2.989
O14 -1.741 -2.831 -2.284
C15 -0.348 -2.797 -1.987
H16 3.782 2.190 1.751
H17 -0.559 2.942 -0.287
C18 -1.242 0.007 1.411
C19 -0.190 0.987 -1.138
H20 -1.990 1.925 -0.425
C21 1.755 1.734 2.111
C22 0.612 1.617 1.739
H23 -2.313 -0.023 1.192
H24 0.217 -3.350 -2.744
H25 -0.155 -3.265 -1.018
H26 -2.023 -3.746 -2.316
H27 1.164 -1.321 -1.747
H28 3.198 2.644 3.351
H29 0.556 -0.942 0.709
C30 -0.507 -0.919 0.449

SMILES: CC#C[C@@H]1CC[C@H](CCO)CC1


Positions:
C1 0.025 1.812 1.059
C2 -0.888 -0.575 -1.686
H3 -0.284 -2.625 -1.913
H4 1.228 -0.599 1.540
H5 1.072 -2.621 0.162
C6 -0.043 0.584 0.263
O7 1.325 1.980 3.165
C8 0.543 -1.729 -0.142
C9 0.631 -0.584 0.637
H10 -0.500 2.703 0.750
H11 -1.328 1.469 -1.210
C12 -0.802 0.573 -0.908
H13 -1.480 -0.563 -2.590
C14 0.715 1.906 2.180
C15 -0.217 -1.732 -1.309

SMILES: O=C=Cc1ccccc1


Positions:
C1 0.934 -0.122 0.652
H2 -2.040 -0.679 -1.060
H3 0.945 -0.989 -1.956
C4 0.535 -1.707 -1.245
N5 2.437 -3.315 -0.440
H6 -2.243 1.696 -0.721
C7 0.823 1.195 0.830
C8 -0.093 -0.956 -0.052
H9 -0.042 2.829 -0.231
H10 1.812 -0.639 1.020
H11 -1.447 1.723 2.480
H12 1.601 1.740 1.347
C13 1.600 -2.612 -0.818
C14 -1.372 1.170 -0.351
S15 -1.141 2.841 1.813
C16 -1.257 -0.146 -0.532
H17 -0.458 -1.724 0.641
C18 -0.363 1.986 0.387
H19 -0.227 -2.292 -1.762

SMILES: N#CC[C@@H]1C=C[C@@H](S)C=C1


Positions:
H1 -0.342 2.408 -1.938
H2 -2.760 0.531 -1.990
C3 0.020 -0.931 -1.914
H4 -0.705 1.272 -3.223
C5 -2.281 1.485 -1.771
H6 -2.805 2.266 -2.321
C7 -0.470 -0.649 2.955
C8 1.171 -0.361 0.566
C9 0.518 0.630 -0.165
H10 -1.091 -0.762 3.831
C11 1.754 -0.055 1.917
H12 -2.399 1.679 -0.705
H13 -0.420 -1.152 -2.879
C14 -0.063 0.365 -1.404
H15 1.198 -0.029 4.044
H16 2.631 -0.683 2.090
H17 0.462 1.634 0.242
C18 0.667 -1.932 -1.199
C19 -0.802 1.441 -2.150
C20 1.240 -1.648 0.036
H21 2.116 0.977 1.936
C22 0.794 -0.246 3.062
H23 0.733 -2.930 -1.607
H24 -0.912 -0.879 1.994
H25 1.743 -2.428 0.592

SMILES: C=CCc1cccc(CC)c1


Positions:
C1 0.098 -0.102 0.017
H2 3.329 2.905 -0.653
C3 0.125 -1.460 0.684
C4 -1.043 -2.290 0.188
H5 -1.447 -2.966 2.090
N6 -1.615 -3.105 1.112
H7 -2.435 -3.614 0.833
O8 1.334 0.535 0.365
O9 1.067 1.929 -1.382
C10 2.944 2.221 0.095
C11 1.692 1.578 -0.417
H12 2.707 2.770 1.004
H13 -2.994 1.792 -0.815
H14 1.046 -1.979 0.411
H15 -2.378 0.278 -1.511
C16 -2.100 1.211 -1.025
H17 0.026 -0.207 -1.062
H18 3.685 1.467 0.345
H19 0.109 -1.348 1.768
O20 -1.400 -2.265 -0.974
S21 -1.331 0.863 0.569
H22 -1.419 1.785 -1.646

SMILES: CS[C@H](CC(N)=O)OC(C)=O


Positions:
C1 -1.030 -1.081 -1.720
H2 -0.883 -3.069 -4.762
H3 -0.489 2.143 2.326
O4 -1.827 -0.235 0.711
C5 1.489 1.572 0.482
H6 1.057 2.555 0.285
C7 0.455 0.623 1.086
H8 1.880 -0.719 1.995
H9 0.277 0.531 -1.777
H10 2.317 1.705 1.178
S11 -1.510 -2.997 -3.583
C12 1.062 -0.764 1.276
H13 0.883 1.334 3.080
H14 1.901 1.185 -0.448
C15 -0.464 0.004 -1.189
O16 0.209 -0.999 -3.759
H17 -2.131 0.192 1.513
H18 1.458 -1.152 0.338
H19 -1.136 1.585 0.020
C20 0.015 1.181 2.440
H21 -0.650 0.494 2.964
H22 0.315 -1.466 1.645
H23 -1.785 -1.643 -1.188
C24 -0.624 -1.534 -3.068
C25 -0.785 0.553 0.161

SMILES: CC(C)(C)[C@H](O)/C=C/C(=O)S


Positions:
H1 0.841 0.501 -1.199
F2 -0.324 1.694 -0.121
H3 -0.809 -0.428 1.208
Cl4 -1.606 -0.990 -0.940
C5 -0.342 -0.626 0.247
H6 0.319 -1.483 0.318
C7 0.444 0.583 -0.189
F8 1.477 0.749 0.677

SMILES: FC(F)CCl